Geometry and vibrations, calculated (gas phase, Å, at the energy minimum):

CC(=O)CC[P@@H]B(O)O, C4H10BO3P:

Frequencies (harmonic, cm-1): 38, 42, 65, 85, 102, 109, 176, 236, 293, 377, 402, 468, 474, 518, 582, 599, 608, 666, 734, 762, 814, 847, 940, 972, 1007, 1025, 1049, 1085, 1178, 1182, 1247, 1295, 1319, 1376, 1401, 1404, 1459, 1474, 1484, 1487, 1775, 2414, 3024, 3042, 3045, 3062, 3098, 3116, 3164, 3836, 3880
Zero-point energy: 4.019 eV
Entropy at 298.15 K (vibrations below 60 cm^-1 counted as 60): 452.5 J/(mol K)
Rotational constants (GHz): 3.590, 0.501, 0.450

19
C4H10BO3P
C 0.061 -0.027 -0.384
H 0.218 -0.138 1.777
C -1.842 0.104 1.280
H -0.524 -1.536 1.052
H 3.682 0.554 -3.512
C -2.346 -0.092 2.686
O 3.508 0.074 -2.698
H 0.418 0.759 -2.890
H -1.808 0.584 3.352
O -2.499 0.672 0.436
C -0.462 -0.446 0.979
O 1.326 0.751 -3.196
H 2.508 -0.224 0.088
H -0.678 -0.308 -1.138
P 1.646 -0.900 -0.803
H -3.408 0.129 2.733
B 2.191 0.094 -2.370
H -2.153 -1.107 3.030
H 0.162 1.058 -0.422

CC(C)c1nc(Cl)cs1, C6H8ClNS:

Frequencies (harmonic, cm-1): 23, 112, 141, 216, 231, 261, 289, 329, 348, 439, 441, 581, 597, 682, 732, 737, 867, 895, 926, 938, 978, 1090, 1114, 1137, 1138, 1215, 1302, 1341, 1397, 1402, 1419, 1482, 1493, 1498, 1508, 1517, 1538, 3041, 3042, 3044, 3120, 3123, 3127, 3131, 3276
Zero-point energy: 3.550 eV
Entropy at 298.15 K (vibrations below 60 cm^-1 counted as 60): 401.1 J/(mol K)
Rotational constants (GHz): 1.935, 0.759, 0.617

17
C6H8ClNS
H -0.471 -0.025 -2.180
C -1.575 0.242 2.504
H -0.810 -1.675 -1.651
Cl -2.653 2.565 1.590
C -1.654 1.173 1.513
H 1.446 1.292 -1.096
H 1.165 -1.589 -0.136
H 2.415 0.543 0.175
S -0.473 -0.973 2.019
C -0.019 -0.943 -1.807
H 0.664 -1.327 -2.564
H 2.557 -0.028 -1.492
C -0.208 -0.138 0.532
N -0.890 0.966 0.404
C 1.862 0.350 -0.743
C 0.737 -0.657 -0.512
H -2.095 0.223 3.444